# Conformers (computed, gas phase, atoms numbered as in the SMILES, hydrogens last, ±0.004 eV)

## CSc1nc(NC(C)=O)co1

| conformer | shape | relative energy (eV) |
| --- | --- | --- |
| 1 | C1-S2-C3-N4 0°; N4-C5-N6-C7 180°; C5-N6-C7-C8 -179° | 0.000 |
| 2 | C1-S2-C3-N4 179°; N4-C5-N6-C7 179°; C5-N6-C7-C8 -179° | 0.052 |
| 3 | C1-S2-C3-N4 0°; N4-C5-N6-C7 -180°; C5-N6-C7-C8 0° | 0.170 |
| 4 | C1-S2-C3-N4 -180°; N4-C5-N6-C7 179°; C5-N6-C7-C8 1° | 0.238 |
| 5 | C1-S2-C3-N4 1°; N4-C5-N6-C7 -1°; C5-N6-C7-C8 0° | 0.247 |

19
CSc1nc(NC(C)=O)co1 conformer 1, 0.000 eV
C 0.276 -2.387 -3.191
S 0.072 -3.368 -1.696
C -0.009 -2.059 -0.562
N 0.058 -0.785 -0.792
C -0.058 -0.226 0.472
N -0.021 1.156 0.581
C -0.125 1.819 1.771
C -0.085 3.322 1.683
O -0.255 1.223 2.823
C -0.189 -1.192 1.406
O -0.158 -2.399 0.728
H 1.181 -1.792 -3.129
H 0.353 -3.103 -4.005
H -0.584 -1.743 -3.339
H 0.095 1.663 -0.277
H 0.176 3.685 0.691
H -1.063 3.709 1.958
H 0.637 3.691 2.407
H -0.300 -1.213 2.470

19
CSc1nc(NC(C)=O)co1 conformer 2, 0.052 eV
C -2.089 0.934 -3.753
S -2.654 1.291 -2.080
C -1.325 0.644 -1.171
N -1.227 0.666 0.121
C -0.017 0.038 0.364
N 0.392 -0.109 1.680
C 1.558 -0.723 2.039
C 1.818 -0.808 3.520
O 2.323 -1.174 1.209
C 0.564 -0.335 -0.798
O -0.296 0.062 -1.809
H -1.970 -0.135 -3.901
H -2.872 1.309 -4.407
H -1.158 1.450 -3.965
H -0.231 0.257 2.377
H 1.074 -0.286 4.117
H 1.835 -1.857 3.807
H 2.801 -0.392 3.721
H 1.472 -0.830 -1.071

19
CSc1nc(NC(C)=O)co1 conformer 3, 0.170 eV
C 2.001 -2.071 2.744
S 2.118 -0.278 2.851
C 1.113 0.107 1.494
N 0.495 -0.701 0.692
C -0.151 0.144 -0.202
N -0.901 -0.470 -1.190
C -1.648 0.068 -2.212
C -1.688 1.566 -2.314
O -2.236 -0.664 -2.981
C 0.119 1.433 0.117
O 0.946 1.411 1.226
H 0.970 -2.389 2.863
H 2.609 -2.454 3.559
H 2.390 -2.417 1.792
H -0.901 -1.477 -1.154
H -2.099 1.999 -1.402
H -2.314 1.829 -3.158
H -0.685 1.966 -2.461
H -0.137 2.399 -0.263

19
CSc1nc(NC(C)=O)co1 conformer 4, 0.238 eV
C 1.780 -3.521 1.199
S 1.897 -2.905 -0.490
C 0.977 -1.444 -0.340
N 0.745 -0.607 -1.301
C -0.022 0.384 -0.710
N -0.418 1.425 -1.531
C -1.180 2.537 -1.261
C -1.676 2.701 0.148
O -1.422 3.334 -2.144
C -0.215 0.089 0.599
O 0.439 -1.108 0.844
H 2.333 -4.457 1.201
H 0.746 -3.708 1.472
H 2.236 -2.827 1.897
H -0.105 1.348 -2.486
H -0.839 2.750 0.844
H -2.248 3.620 0.198
H -2.307 1.859 0.430
H -0.717 0.530 1.433

## C=C/C=C(/C(=O)C=O)c1ccc(Cl)cc1

| conformer | shape | relative energy (eV) |
| --- | --- | --- |
| 1 | C1-C2-C3-C4 178°; C3-C4-C5-O6 -169°; C4-C5-C7-O8 20°; C3-C4-C9-C10 -59° | 0.000 |
| 2 | C1-C2-C3-C4 -178°; C3-C4-C5-O6 -179°; C4-C5-C7-O8 20°; C3-C4-C9-C10 -125° | 0.002 |
| 3 | C1-C2-C3-C4 -177°; C3-C4-C5-O6 21°; C4-C5-C7-O8 24°; C3-C4-C9-C10 57° | 0.054 |

## C=C/C=C(\C(=O)C=O)c1ccc(Cl)cc1

| conformer | shape | relative energy (eV) |
| --- | --- | --- |
| 1 | C1-C2-C3-C4 180°; C3-C4-C5-O6 -40°; C4-C5-C7-O8 -19°; C3-C4-C9-C10 139° | 0.000 |
| 2 | C1-C2-C3-C4 42°; C3-C4-C5-O6 -139°; C4-C5-C7-O8 30°; C3-C4-C9-C10 33° | 0.110 |

## C=C[C@@H]([SiH3])O/C=C\C

| conformer | shape | relative energy (eV) |
| --- | --- | --- |
| 1 | C1-C2-C3-Si4 -108°; C2-C3-O5-C6 76°; C3-O5-C6-C7 178° | 0.000 |
| 2 | C1-C2-C3-Si4 106°; C2-C3-O5-C6 69°; C3-O5-C6-C7 172° | 0.028 |
| 3 | C1-C2-C3-Si4 -113°; C2-C3-O5-C6 164°; C3-O5-C6-C7 160° | 0.057 |
| 4 | C1-C2-C3-Si4 100°; C2-C3-O5-C6 164°; C3-O5-C6-C7 161° | 0.090 |
| 5 | C1-C2-C3-Si4 102°; C2-C3-O5-C6 161°; C3-O5-C6-C7 157° | 0.091 |

## NC[C@H]1C=C[C@@H](B(O)O)C=C1

| conformer | shape | relative energy (eV) |
| --- | --- | --- |
| 1 | H12-N1-C2-C3 167°; N1-C2-C3-C4 -71°; C5-C6-B7-O8 54°; C6-B7-O8-H20 3°; C6-B7-O9-H21 -179°; hydrogen bond O8-H···N1 1.87 Å | 0.000 |
| 2 | H12-N1-C2-C3 164°; N1-C2-C3-C4 -70°; C5-C6-B7-O8 53°; C6-B7-O8-H20 3°; C6-B7-O9-H21 1°; hydrogen bond O8-H···N1 1.89 Å | 0.122 |
| 3 | H12-N1-C2-C3 -57°; N1-C2-C3-C4 176°; C5-C6-B7-O8 -160°; C6-B7-O8-H20 -177°; C6-B7-O9-H21 -3° | 0.261 |
| 4 | H12-N1-C2-C3 -59°; N1-C2-C3-C4 176°; C5-C6-B7-O8 99°; C6-B7-O8-H20 2°; C6-B7-O9-H21 176° | 0.269 |

## NC[C@H]1C=C[C@H](B(O)O)C=C1

| conformer | shape | relative energy (eV) |
| --- | --- | --- |
| 1 | H12-N1-C2-C3 -57°; N1-C2-C3-C4 -62°; C5-C6-B7-O8 -26°; C6-B7-O8-H20 2°; C6-B7-O9-H21 176° | 0.000 |
| 2 | H12-N1-C2-C3 -78°; N1-C2-C3-C4 62°; C5-C6-B7-O8 157°; C6-B7-O8-H20 177°; C6-B7-O9-H21 2° | 0.054 |
| 3 | H12-N1-C2-C3 174°; N1-C2-C3-C4 -67°; C5-C6-B7-O8 158°; C6-B7-O8-H20 176°; C6-B7-O9-H21 3° | 0.064 |